**Calculated geometry (gas phase, Å, at the energy minimum)**

O=C[C@@H](F)Cc1nnc(SCN[C@@H]2OC[C@H]3NCC[C@@H]23)s1, C12H17FN4O2S2

Rotational constants (GHz): 0.326, 0.229, 0.160

38
O=C[C@@H](F)Cc1nnc(SCN[C@@H]2OC[C@H]3NCC[C@@H]23)s1
O 0.1308 -0.9241 -5.1458
C 0.3211 -0.1766 -4.2212
C 1.6911 -0.0722 -3.5740
F 1.6653 0.9151 -2.6026
C 2.1562 -1.3854 -2.9731
C 1.2343 -1.8449 -1.8886
N -0.0056 -1.4662 -1.8246
N -0.6857 -2.0197 -0.7728
C 0.0739 -2.7861 -0.0441
S -0.4272 -3.5802 1.4229
C -1.7342 -2.3888 1.9814
N -1.3221 -1.1721 2.6019
C -0.7074 -0.1812 1.7840
O 0.6722 -0.4728 1.5404
C 1.2045 0.7314 1.0082
C 0.5733 1.8714 1.8312
N 0.0978 3.0286 1.0705
C -1.2679 2.7182 0.6438
C -1.8530 2.0961 1.9056
C -0.7043 1.2182 2.4029
S 1.7012 -2.9082 -0.6151
H -0.4491 0.4971 -3.8198
H 2.3974 0.2444 -4.3432
H 3.1676 -1.2649 -2.5873
H 2.1875 -2.1236 -3.7768
H -2.3411 -2.1743 1.1071
H -2.3095 -2.9862 2.6851
H -0.7984 -1.3214 3.4540
H -1.2382 -0.1728 0.8246
H 2.2881 0.6800 1.0871
H 0.9270 0.8353 -0.0485
H 1.2568 2.1989 2.6127
H 0.7050 3.2387 0.2889
H -1.3088 1.9956 -0.1829
H -1.7845 3.6231 0.3296
H -2.0761 2.8790 2.6285
H -2.7605 1.5218 1.7218
H -0.6774 1.1287 3.4879

O=C[C@@H](F)Cc1nnc(SCN[C@H]2OC[C@@H]3NCC[C@@H]32)s1, C12H17FN4O2S2

Rotational constants (GHz): 0.467, 0.107, 0.094

38
O=C[C@@H](F)Cc1nnc(SCN[C@H]2OC[C@@H]3NCC[C@@H]32)s1
O 5.1331 3.7794 -4.2185
C 4.7382 3.8846 -3.0857
C 3.6552 2.9991 -2.5057
F 3.1724 3.6194 -1.3652
C 2.5280 2.7686 -3.4878
C 1.6059 1.6820 -3.0307
N 1.9767 0.7108 -2.2581
N 0.9712 -0.1867 -1.9988
C -0.1460 0.1315 -2.5939
S -1.6320 -0.7616 -2.4818
C -1.0236 -2.1658 -1.4198
N -0.6137 -1.8354 -0.0997
C -1.6440 -1.2903 0.7576
O -2.6078 -2.2920 1.0355
C -2.0303 -3.1094 2.0568
C -1.3924 -2.1217 3.0171
N -2.3312 -1.6484 4.0408
C -2.0148 -0.2296 4.2079
C -1.7421 0.2897 2.7940
C -1.0495 -0.8979 2.1110
S -0.0498 1.5887 -3.5246
H 5.1485 4.6294 -2.3838
H 4.0963 2.0477 -2.2022
H 2.9712 2.5047 -4.4495
H 1.9802 3.7010 -3.6254
H -0.2021 -2.6181 -1.9662
H -1.8796 -2.8363 -1.3972
H 0.2137 -1.2539 -0.1266
H -2.1946 -0.4774 0.2742
H -2.8293 -3.6928 2.5086
H -1.2831 -3.7772 1.6262
H -0.5066 -2.5298 3.5022
H -3.2659 -1.7092 3.6492
H -1.1174 -0.1454 4.8241
H -2.8243 0.2879 4.7185
H -2.6934 0.4984 2.3001
H -1.1424 1.1983 2.7686
H 0.0254 -0.7420 2.0288

O=C[C@@H](F)Nc1nnon1, C3H3FN4O2

Rotational constants (GHz): 3.377, 0.760, 0.657

13
O=C[C@@H](F)Nc1nnon1
O -1.1514 2.3172 -1.1912
C 0.0326 2.1129 -1.1409
C 0.6253 0.9134 -0.4125
F 1.5773 1.4485 0.4510
N -0.3849 0.2263 0.2706
C -0.2718 -1.0868 0.5926
N -1.3360 -1.7975 1.1097
N -0.9263 -2.9720 1.2944
O 0.3886 -3.0481 0.9101
N 0.7976 -1.8162 0.4630
H 0.7716 2.7926 -1.5859
H 1.1708 0.2537 -1.0894
H -1.2935 0.6562 0.3286

O=C[C@@H](F)OC(=O)c1nnsn1, C4H2FN3O3S

Rotational constants (GHz): 2.135, 0.422, 0.412

14
O=C[C@@H](F)OC(=O)c1nnsn1
O -2.9482 0.0515 0.2188
C -2.2963 1.0296 -0.0279
C -1.2421 1.0059 -1.1370
F -0.6980 2.2465 -1.2673
O -0.2207 0.0670 -0.9163
C 0.3115 0.0980 0.3232
O -0.0563 0.8204 1.2034
C 1.4148 -0.8921 0.4557
N 2.1253 -0.9474 1.6228
N 3.0349 -1.8608 1.5672
S 2.9640 -2.6044 0.0817
N 1.7435 -1.7338 -0.5047
H -2.4381 2.0021 0.4631
H -1.6942 0.7174 -2.0825

O=C[C@@H](NC1CCCCCC1)c1cc(OC(F)(F)F)ncn1, C14H18F3N3O2

Rotational constants (GHz): 0.868, 0.096, 0.090

40
O=C[C@@H](NC1CCCCCC1)c1cc(OC(F)(F)F)ncn1
O -1.7816 -1.1849 2.4026
C -1.0021 -0.4577 1.8408
C -0.2352 -0.8498 0.5789
N 0.1290 0.3200 -0.1769
C -0.7719 0.6600 -1.2789
C -2.0911 1.2147 -0.7444
C -2.0342 2.6592 -0.2467
C -2.3541 3.6704 -1.3464
C -1.3029 3.8028 -2.4434
C -0.8632 2.4989 -3.1099
C -0.0112 1.6178 -2.1961
C 0.9849 -1.6554 0.9961
C 0.8638 -2.7279 1.8645
C 2.0413 -3.4041 2.1478
O 1.9250 -4.4669 2.9982
C 3.0261 -5.2103 3.3213
F 3.9493 -4.4998 3.9461
F 3.5716 -5.7867 2.2633
F 2.5992 -6.1550 4.1395
N 3.2175 -3.0805 1.6533
C 3.2144 -2.0289 0.8327
N 2.1659 -1.2989 0.4754
H -0.7745 0.5602 2.2014
H -0.8896 -1.5341 0.0200
H 1.0817 0.2157 -0.5044
H -1.0167 -0.2463 -1.8550
H -2.4413 0.5531 0.0514
H -2.8463 1.1381 -1.5303
H -2.7616 2.7884 0.5562
H -1.0528 2.8604 0.1907
H -3.3099 3.3881 -1.7984
H -2.5060 4.6546 -0.8983
H -1.6880 4.4819 -3.2071
H -0.4118 4.2823 -2.0272
H -1.7309 1.9459 -3.4804
H -0.2702 2.7554 -3.9890
H 0.6031 2.2668 -1.5660
H 0.6835 1.0223 -2.7926
H -0.0802 -3.0243 2.2950
H 4.1709 -1.7456 0.4162

O=CC(O)(O)Cc1ccccc1Oc1cccc2ccccc12, C19H16O4

Rotational constants (GHz): 0.401, 0.202, 0.164

39
O=CC(O)(O)Cc1ccccc1Oc1cccc2ccccc12
O -0.9434 -0.6734 3.1356
C -1.1336 0.2017 2.3255
C -2.4822 0.3618 1.6224
O -3.3654 -0.5942 2.1029
O -2.9370 1.6633 1.9304
C -2.3659 0.3128 0.1020
C -2.0305 -1.0481 -0.4363
C -3.0244 -1.8848 -0.9449
C -2.7192 -3.1435 -1.4472
C -1.4030 -3.5942 -1.4440
C -0.3975 -2.7830 -0.9343
C -0.7241 -1.5295 -0.4385
O 0.2760 -0.7607 0.1356
C 0.9680 0.1035 -0.6757
C 0.6717 0.3144 -1.9969
C 1.4321 1.2495 -2.7368
C 2.4538 1.9479 -2.1534
C 2.7743 1.7367 -0.7878
C 3.8276 2.4375 -0.1512
C 4.1262 2.2119 1.1681
C 3.3868 1.2687 1.9134
C 2.3588 0.5726 1.3282
C 2.0298 0.7979 -0.0307
H -0.3852 0.9722 2.0967
H -2.8616 -1.1390 2.7261
H -3.3321 1.6169 2.8060
H -1.6302 1.0557 -0.2108
H -3.3361 0.6302 -0.2786
H -4.0488 -1.5380 -0.9383
H -3.5067 -3.7730 -1.8355
H -1.1606 -4.5740 -1.8294
H 0.6336 -3.1056 -0.9073
H -0.1338 -0.2284 -2.4699
H 1.1905 1.4087 -3.7781
H 3.0286 2.6656 -2.7226
H 4.3953 3.1556 -0.7281
H 4.9337 2.7529 1.6406
H 3.6353 1.0908 2.9499
H 1.7992 -0.1594 1.8929